Relaxed molecules, computed positions (Å). Atoms in the order of the SMILES, hydrogens last

## CO/C(CCF)=N/CNC(C)=O

atom	x (Å)	y (Å)	z (Å)
C1	-1.719	-2.129	-1.635
O2	-1.094	-0.965	-2.171
C3	-0.040	-0.491	-1.476
C4	0.466	0.770	-2.124
C5	-0.362	1.965	-1.688
F6	0.070	3.078	-2.399
N7	0.361	-1.099	-0.437
C8	1.460	-0.558	0.337
N9	1.111	-0.510	1.737
C10	0.414	0.550	2.233
C11	-0.058	0.417	3.660
O12	0.213	1.560	1.582
H13	-2.546	-2.345	-2.304
H14	-1.017	-2.960	-1.608
H15	-2.076	-1.941	-0.626
H16	1.511	0.944	-1.885
H17	0.374	0.651	-3.201
H18	-1.415	1.811	-1.923
H19	-0.240	2.167	-0.627
H20	1.749	0.452	0.057
H21	2.318	-1.220	0.229
H22	1.064	-1.379	2.238
H23	0.440	1.175	4.258
H24	0.141	-0.564	4.087
H25	-1.126	0.618	3.689

C3=N7 E: O2 and C8 on opposite sides

## C=Cc1cc(N)no1

atom	x (Å)	y (Å)	z (Å)
C1	-0.453	-0.339	-2.881
C2	-0.679	-0.790	-1.645
C3	-0.129	-0.179	-0.450
C4	-0.243	-0.503	0.865
C5	0.535	0.489	1.522
N6	0.810	0.572	2.875
N7	1.064	1.338	0.675
O8	0.649	0.907	-0.592
H9	0.170	0.526	-3.054
H10	-0.890	-0.831	-3.736
H11	-1.302	-1.657	-1.475
H12	-0.781	-1.327	1.297
H13	0.027	0.337	3.463
H14	1.220	1.456	3.134

## COCSC(=O)CN

atom	x (Å)	y (Å)	z (Å)
C1	1.926	1.694	0.223
O2	2.661	0.646	-0.383
C3	2.068	-0.600	-0.229
S4	0.570	-0.846	-1.242
C5	-0.698	-0.567	-0.021
O6	-0.477	-0.340	1.142
C7	-2.103	-0.629	-0.608
N8	-3.175	-0.602	0.359
H9	0.960	1.827	-0.268
H10	1.760	1.491	1.283
H11	2.518	2.596	0.104
H12	1.765	-0.794	0.803
H13	2.782	-1.342	-0.571
H14	-2.179	-1.524	-1.226
H15	-2.197	0.220	-1.289
H16	-3.056	0.190	0.976
H17	-3.125	-1.421	0.951

## O=C(O)[C@@H](CCO)NC(F)F

atom	x (Å)	y (Å)	z (Å)
O1	1.772	0.962	1.912
C2	0.698	1.083	1.390
O3	-0.347	1.633	2.010
C4	0.435	0.636	-0.052
C5	1.141	-0.687	-0.348
C6	0.750	-1.821	0.574
O7	-0.656	-2.053	0.439
N8	-1.007	0.628	-0.327
C9	-1.404	1.192	-1.547
F10	-1.151	2.523	-1.543
F11	-0.708	0.702	-2.622
H12	-1.086	1.575	1.380
H13	0.884	1.412	-0.675
H14	2.214	-0.529	-0.244
H15	0.936	-0.963	-1.382
H16	0.994	-1.566	1.608
H17	1.306	-2.719	0.300
H18	-0.918	-2.730	1.064
H19	-1.388	-0.303	-0.203
H20	-2.461	1.025	-1.733

C4 [C@@H]: H13, C5, N8 clockwise seen from C2

## C=C/C=C\C(=C)c1ccc(Cl)cc1

atom	x (Å)	y (Å)	z (Å)
C1	-2.358	-3.292	1.903
C2	-1.513	-2.391	1.386
C3	-1.379	-1.046	1.919
C4	-0.495	-0.111	1.522
C5	0.575	-0.286	0.525
C6	1.404	-1.341	0.555
C7	0.710	0.780	-0.495
C8	-0.421	1.462	-0.951
C9	-0.322	2.449	-1.925
C10	0.925	2.764	-2.441
Cl11	1.063	4.001	-3.646
C12	2.070	2.115	-1.996
C13	1.955	1.130	-1.025
H14	-2.967	-3.057	2.765
H15	-2.456	-4.280	1.479
H16	-0.908	-2.653	0.528
H17	-2.090	-0.772	2.690
H18	-0.577	0.879	1.955
H19	1.331	-2.080	1.339
H20	2.168	-1.478	-0.199
H21	-1.393	1.207	-0.551
H22	-1.200	2.967	-2.281
H23	3.034	2.387	-2.398
H24	2.847	0.643	-0.658

C3=C4 Z: C2 and C5 on the same side

## C=C(Br)/C=C\B(O)O

atom	x (Å)	y (Å)	z (Å)
C1	-2.043	-1.823	0.209
C2	-1.019	-1.012	-0.071
Br3	-0.075	-1.254	-1.694
C4	-0.584	0.062	0.812
C5	0.440	0.915	0.646
B6	1.509	1.063	-0.506
O7	2.723	0.449	-0.445
O8	1.358	1.953	-1.526
H9	-2.347	-2.613	-0.459
H10	-2.584	-1.688	1.135
H11	-1.198	0.139	1.705
H12	0.558	1.635	1.454
H13	2.777	-0.176	0.276
H14	0.488	2.350	-1.537

C4=C5 Z: C2 and B6 on the same side

## C=CO[C@@H](/C=C\[C@@H]1CO1)c1ccco1

atom	x (Å)	y (Å)	z (Å)
C1	-0.528	3.230	-0.140
C2	-1.054	2.658	-1.222
O3	-1.098	1.334	-1.536
C4	-0.605	0.429	-0.562
C5	-1.163	-0.918	-0.917
C6	-1.474	-1.879	-0.045
C7	-1.332	-1.794	1.418
C8	-1.015	-2.992	2.200
O9	-2.344	-2.480	2.172
C10	0.891	0.421	-0.568
C11	1.825	0.792	-1.476
C12	3.095	0.488	-0.882
C13	2.826	-0.046	0.332
O14	1.480	-0.093	0.546
H15	-0.017	2.685	0.639
H16	-0.602	4.300	-0.047
H17	-1.531	3.235	-2.001
H18	-0.952	0.737	0.429
H19	-1.271	-1.093	-1.979
H20	-1.856	-2.824	-0.413
H21	-1.042	-0.840	1.841
H22	-0.877	-3.934	1.682
H23	-0.498	-2.883	3.143
H24	1.631	1.239	-2.434
H25	4.070	0.649	-1.304
H26	3.439	-0.421	1.130

C4 [C@@H]: H18, C5, C10 clockwise seen from O3
C5=C6 Z: C4 and C7 on the same side

## CC(=O)NN(C=O)C(=O)O

atom	x (Å)	y (Å)	z (Å)
C1	0.784	-1.159	-1.362
C2	-0.348	-1.653	-0.509
O3	-0.717	-2.798	-0.451
N4	-1.056	-0.682	0.218
N5	-0.450	0.531	0.500
C6	-0.960	1.637	-0.135
O7	-0.536	2.766	0.011
C8	0.627	0.540	1.449
O9	0.986	-0.480	1.954
O10	1.144	1.730	1.676
H11	1.098	-1.974	-2.004
H12	1.618	-0.857	-0.730
H13	0.484	-0.304	-1.966
H14	-1.550	-1.080	1.005
H15	-1.794	1.379	-0.793
H16	0.672	2.404	1.136